Computed geometry (isolated molecules, Å, at the energy minimum):

18
C3H10BO3P
P 1.7473 -0.0012 -0.3447
H 2.2164 1.6681 1.3563
O -1.9643 -0.4764 -1.6159
H 0.0676 0.6465 -1.9641
H 2.5413 0.0382 1.9407
C 1.8402 0.6458 1.3699
C 0.3211 0.9955 -0.9627
H -2.7994 -0.9351 -1.7145
H 0.6506 2.0322 -1.0363
C 0.8965 -1.5940 -0.0209
H 0.8671 0.6279 1.8593
H 0.5674 -2.0326 -0.9617
O -2.9921 0.1950 0.4001
H 0.0361 -1.4728 0.6383
B -1.9205 0.2324 -0.4494
O -0.8297 0.9744 -0.1196
H 1.6011 -2.2796 0.4482
H -2.8470 0.7358 1.1769

Structure: CP(C)COB(O)O

23
C8H13NO
H 0.4352 -3.9481 0.8878
C 0.4339 -1.8353 0.9312
H 0.9184 2.5742 1.7729
H -0.2095 -0.6145 -2.9280
C 0.3263 -0.0332 -2.1788
C -1.7536 1.2641 -1.6367
O 0.4698 2.3535 -0.2946
H 0.5851 -3.1769 2.5614
H -2.3130 0.6941 -2.3775
C 0.1403 1.2080 -0.0379
H 0.7478 0.8486 -2.6600
C 0.5332 -0.6224 1.7114
H -1.3437 2.1520 -2.1129
H 1.1512 -0.6373 -1.8015
H -1.0688 -0.4670 -0.5848
N 0.6804 1.7077 2.2309
H -2.4437 1.5823 -0.8564
H 0.3526 -1.7727 -0.1429
H 1.2826 1.4835 3.0037
C 0.4866 -3.0545 1.4909
C -0.6293 0.4029 -1.0670
C 0.4649 0.6774 1.3257
H 0.7533 -0.7863 2.7630

Structure: C=C/C=C(/N)C(=O)C(C)C

23
C8H13NO
C -0.6452 0.4923 -1.1911
H -0.4406 -0.2453 3.3882
N 0.9477 2.2481 -0.6811
H -0.8902 -0.9753 1.0447
H 1.2025 -0.8583 3.2601
H 0.4795 2.9137 -1.2694
C 0.6103 0.5400 0.9668
C 0.2484 1.0973 -0.3707
C -1.9299 0.3955 -3.2828
C 1.0215 -1.8886 0.7009
H -2.4879 -0.4650 -2.9382
H -0.1641 -1.9795 3.1802
H -0.4565 1.8252 -2.8987
H 0.6996 -2.8888 0.9884
O 1.3338 1.2008 1.6925
H 1.3878 2.6545 0.1305
H 0.9800 -1.8090 -0.3838
H 2.0579 -1.7623 1.0151
H -2.1513 0.7721 -4.2697
C -0.9964 0.9702 -2.5089
C 0.1376 -0.8394 1.3833
C 0.1855 -0.9876 2.8962
H -1.1299 -0.4108 -0.8526

Structure: C=C/C=C(\N)C(=O)C(C)C